Computed conformers (gas phase, atoms numbered as in the SMILES, hydrogens last, from a machine-learned potential, ±0.1 kcal/mol)

**N#Cc1ccnc(Br)c1[C@@H](O)c1c(F)cncc1Cl**

{"conformer": "1", "shape": "C7-C9-C10-O11 -72°; C9-C10-O11-H23 73°; C9-C10-C12-C13 -117°", "energy_above_the_lowest_kcal_per_mol": 0.00}
{"conformer": "2", "shape": "C7-C9-C10-O11 159°; C9-C10-O11-H23 -169°; C9-C10-C12-C13 -36°", "energy_above_the_lowest_kcal_per_mol": 0.40}
{"conformer": "3", "shape": "C7-C9-C10-O11 103°; C9-C10-O11-H23 158°; C9-C10-C12-C13 -121°", "energy_above_the_lowest_kcal_per_mol": 1.38}
{"conformer": "4", "shape": "C7-C9-C10-O11 166°; C9-C10-O11-H23 -175°; C9-C10-C12-C13 131°", "energy_above_the_lowest_kcal_per_mol": 1.51}
{"conformer": "5", "shape": "C7-C9-C10-O11 109°; C9-C10-O11-H23 170°; C9-C10-C12-C13 55°", "energy_above_the_lowest_kcal_per_mol": 2.83}

**CNc1ccc(Cc2ncon2)c(C(F)(F)F)c1**

{"conformer": "1", "shape": "C1-N2-C3-C4 165°; C5-C6-C7-C8 61°; C6-C7-C8-N9 70°; C6-C13-C14-F15 -180°", "energy_above_the_lowest_kcal_per_mol": 0.00}
{"conformer": "2", "shape": "C1-N2-C3-C4 -166°; C5-C6-C7-C8 77°; C6-C7-C8-N9 -58°; C6-C13-C14-F15 55°", "energy_above_the_lowest_kcal_per_mol": 0.05}
{"conformer": "3", "shape": "C1-N2-C3-C4 17°; C5-C6-C7-C8 57°; C6-C7-C8-N9 70°; C6-C13-C14-F15 -179°", "energy_above_the_lowest_kcal_per_mol": 0.09}
{"conformer": "4", "shape": "C1-N2-C3-C4 16°; C5-C6-C7-C8 -77°; C6-C7-C8-N9 60°; C6-C13-C14-F15 -176°", "energy_above_the_lowest_kcal_per_mol": 0.12}
{"conformer": "5", "shape": "C1-N2-C3-C4 -18°; C5-C6-C7-C8 87°; C6-C7-C8-N9 172°; C6-C13-C14-F15 174°", "energy_above_the_lowest_kcal_per_mol": 0.19}